**Bond dissociation enthalpies, computed (gas phase, 298.15 K, from a machine-learned potential, ±0.6 kcal/mol)**

**O=C(O)CC=Cc1cccc(C(F)(F)F)c1**

bond  radicals formed                                        bond dissociation enthalpy (kcal/mol)
C-O   O=[C]CC=Cc1cccc(C(F)(F)F)c1 + hydroxyl radical ([OH])  109.3
C-C   O=[C]O + [CH2]C=Cc1cccc(C(F)(F)F)c1                    73.3
C-C   [CH2]C(=O)O + [CH]=Cc1cccc(C(F)(F)F)c1                 96.9
C-C   [CH]=CCC(=O)O + FC(F)(F)c1c[c]ccc1                     117.4
C-C   O=C(O)CC=Cc1c[c]ccc1 + F[C](F)F                        110.5
C-F   O=C(O)CC=Cc1cccc([C](F)F)c1 + fluorine atom ([F])      119.2
O-H   [O]C(=O)CC=Cc1cccc(C(F)(F)F)c1 + hydrogen atom ([H])   110.1
C-H   O=C(O)[CH]C=Cc1cccc(C(F)(F)F)c1 + hydrogen atom ([H])  77.5
C-H   O=C(O)C[C]=Cc1cccc(C(F)(F)F)c1 + hydrogen atom ([H])   109.9
C-H   O=C(O)CC=[C]c1cccc(C(F)(F)F)c1 + hydrogen atom ([H])   105.8
C-H   O=C(O)CC=Cc1[c]ccc(C(F)(F)F)c1 + hydrogen atom ([H])   112.7
C-H   O=C(O)CC=Cc1c[c]cc(C(F)(F)F)c1 + hydrogen atom ([H])   113.3
C-H   O=C(O)CC=Cc1cc[c]c(C(F)(F)F)c1 + hydrogen atom ([H])   114.5
C-H   O=C(O)CC=Cc1[c]c(C(F)(F)F)ccc1 + hydrogen atom ([H])   114.3

**O=C(O)CC=Cc1cccc(Cl)c1**

bond  radicals formed                                  bond dissociation enthalpy (kcal/mol)
C-O   O=[C]CC=Cc1cccc(Cl)c1 + hydroxyl radical ([OH])  109.2
C-C   O=[C]O + [CH2]C=Cc1cccc(Cl)c1                    73.2
C-C   [CH2]C(=O)O + [CH]=Cc1cccc(Cl)c1                 96.9
C-C   [CH]=CCC(=O)O + Clc1c[c]ccc1                     117.0
C-Cl  O=C(O)CC=Cc1c[c]ccc1 + chlorine atom ([Cl])      96.9
O-H   [O]C(=O)CC=Cc1cccc(Cl)c1 + hydrogen atom ([H])   109.9
C-H   O=C(O)[CH]C=Cc1cccc(Cl)c1 + hydrogen atom ([H])  77.2
C-H   O=C(O)C[C]=Cc1cccc(Cl)c1 + hydrogen atom ([H])   109.9
C-H   O=C(O)CC=[C]c1cccc(Cl)c1 + hydrogen atom ([H])   104.4
C-H   O=C(O)CC=Cc1[c]ccc(Cl)c1 + hydrogen atom ([H])   113.0
C-H   O=C(O)CC=Cc1c[c]cc(Cl)c1 + hydrogen atom ([H])   112.9
C-H   O=C(O)CC=Cc1cc[c]c(Cl)c1 + hydrogen atom ([H])   114.8
C-H   O=C(O)CC=Cc1[c]c(Cl)ccc1 + hydrogen atom ([H])   114.1